**Calculated geometry (isolated molecules, Å, at the energy minimum)**

CC[C@@H]1C[C@H](C#N)OC1=O, C7H9NO2:

Rotational constants (GHz): 2.175, 0.909, 0.687

19
CC[C@@H]1C[C@H](C#N)OC1=O
H -2.3821 0.5032 0.9003
H -0.5742 1.5215 -0.7728
H 1.7550 1.5290 -1.4108
C -0.6812 -0.7798 1.3201
H -1.0407 -1.6084 0.7061
H -2.5581 -0.4743 2.3512
C 1.2215 0.5944 -1.5922
H -0.7783 -0.1566 -1.2991
C 0.3562 -0.0010 0.5291
C -1.8462 0.0951 1.7573
H -1.4980 0.9317 2.3637
N 0.8716 0.3357 -4.1747
C 1.5543 -0.8529 0.1519
C -0.0981 0.5464 -0.8174
H -0.1884 -1.2236 2.1846
H 0.7478 0.8148 1.1468
O 2.0762 -1.7202 0.7800
O 2.0108 -0.4860 -1.0867
C 1.0519 0.4310 -3.0375

CC[C@@H]1C[C@@H](C(=O)O)C(=O)O1, C7H10O4:

Rotational constants (GHz): 1.939, 0.805, 0.677

21
CC[C@@H]1C[C@@H](C(=O)O)C(=O)O1
C 0.2148 -0.8005 1.3178
H 0.3411 -0.4085 -2.1811
O 2.6009 0.2754 2.4117
O -1.0676 -0.7972 0.9643
H 1.5597 -0.1425 -0.1492
H -0.1421 -1.8911 -1.3451
H 0.0965 1.6042 -0.9167
C -1.6641 -0.3444 -1.3373
C -0.1435 1.2029 0.0638
C -0.4949 -1.0781 -1.9790
C 1.9498 1.0482 1.5426
O 0.6884 -1.6076 2.0793
H -2.5061 -1.0263 -1.2141
H -2.2510 0.7564 0.4023
H -0.3195 2.0424 0.7324
H -0.7978 -1.5128 -2.9292
C 0.9599 0.3279 0.6345
H -2.0026 0.4653 -1.9874
C -1.3596 0.2683 0.0159
O 2.1554 2.2250 1.4436
H 2.1823 -0.6070 2.4310